## Bond strengths, calculated (isolated molecules, 298.15 K, machine-learned potential, ±2 kJ/mol)

### CC(=O)NC=CC(C=O)c1ccc(C#N)cc1

bond: radicals formed; bond dissociation enthalpy (kJ/mol)
- C-C: CC(=O)NC=CC(C=O)c1cc[c]cc1 + [C]#N; 558
- C-H: CC(=O)NC=CC(C=O)c1c[c]c(C#N)cc1 + hydrogen atom, [H]; 480
- C-H: CC(=O)NC=CC(C=O)c1[c]cc(C#N)cc1 + hydrogen atom, [H]; 475
- C-N: CC([NH])=O + [CH]=CC(C=O)c1ccc(C#N)cc1; 474
- C-H: CC(=O)N[C]=CC(C=O)c1ccc(C#N)cc1 + hydrogen atom, [H]; 471
- C-H: CC(=O)NC=[C]C(C=O)c1ccc(C#N)cc1 + hydrogen atom, [H]; 471
- N-H: CC(=O)[N]C=CC(C=O)c1ccc(C#N)cc1 + hydrogen atom, [H]; 410
- C-H: [CH2]C(=O)NC=CC(C=O)c1ccc(C#N)cc1 + hydrogen atom, [H]; 409
- C-H: CC(=O)NC=CC([C]=O)c1ccc(C#N)cc1 + hydrogen atom, [H]; 379
- C-C: methyl radical, [CH3] + N#Cc1ccc(C(C=O)C=CN[C]=O)cc1; 379
- C-C: [CH]=CNC(C)=O + N#Cc1ccc([CH]C=O)cc1; 360
- C-N: acetyl radical, C[C]=O + N#Cc1ccc(C(C=O)C=C[NH])cc1; 346
- C-C: CC(=O)NC=C[CH]C=O + N#Cc1cc[c]cc1; 317
- C-H: CC(=O)NC=C[C](C=O)c1ccc(C#N)cc1 + hydrogen atom, [H]; 296
- C-C: CC(=O)NC=C[CH]c1ccc(C#N)cc1 + formyl radical, [CH]=O; 250

### CC(=O)OC(C=O)C=COc1ccccc1

- C-H: CC(=O)OC(C=O)C=COc1cc[c]cc1 + hydrogen atom, [H]; 476
- C-H: CC(=O)OC([C]=COc1ccccc1)C=O + hydrogen atom, [H]; 476
- C-H: CC(=O)OC(C=O)C=COc1[c]cccc1 + hydrogen atom, [H]; 474
- C-H: CC(=O)OC(C=O)C=COc1c[c]ccc1 + hydrogen atom, [H]; 472
- C-H: CC(=O)OC(C=O)C=[C]Oc1ccccc1 + hydrogen atom, [H]; 458
- C-O: acetyl radical, C[C]=O + [O]C(C=O)C=COc1ccccc1; 420
- C-H: [CH2]C(=O)OC(C=O)C=COc1ccccc1 + hydrogen atom, [H]; 416
- C-C: methyl radical, [CH3] + O=[C]OC(C=O)C=COc1ccccc1; 400
- C-C: CC(=O)O[CH]C=O + [CH]=COc1ccccc1; 392
- C-H: CC(=O)OC([C]=O)C=COc1ccccc1 + hydrogen atom, [H]; 380
- C-O: [CH]=CC(C=O)OC(C)=O + phenoxy radical, [O]c1ccccc1; 338
- C-H: CC(=O)O[C](C=O)C=COc1ccccc1 + hydrogen atom, [H]; 328
- C-O: CC(=O)OC(C=O)C=C[O] + phenyl radical, [c]1ccccc1; 327
- C-C: CC(=O)O[CH]C=COc1ccccc1 + formyl radical, [CH]=O; 277
- C-O: CC([O])=O + O=C[CH]C=COc1ccccc1; 274

### CC(=O)OC=CC(C=O)C1CCC1

- C-H: CC(=O)O[C]=CC(C=O)C1CCC1 + hydrogen atom, [H]; 474
- C-H: CC(=O)OC=[C]C(C=O)C1CCC1 + hydrogen atom, [H]; 469
- C-O: CC([O])=O + [CH]=CC(C=O)C1CCC1; 421
- C-H: CC(=O)OC=CC(C=O)C1[CH]CC1 + hydrogen atom, [H]; 420
- C-H: CC(=O)OC=CC(C=O)C1C[CH]C1 + hydrogen atom, [H]; 418
- C-H: CC(=O)OC=CC(C=O)[C]1CCC1 + hydrogen atom, [H]; 413
- C-H: [CH2]C(=O)OC=CC(C=O)C1CCC1 + hydrogen atom, [H]; 412
- C-C: methyl radical, [CH3] + O=[C]OC=CC(C=O)C1CCC1; 401
- C-C: [CH]=COC(C)=O + O=C[CH]C1CCC1; 389
- C-H: CC(=O)OC=CC([C]=O)C1CCC1 + hydrogen atom, [H]; 374
- C-H: CC(=O)OC=C[C](C=O)C1CCC1 + hydrogen atom, [H]; 332
- C-O: acetyl radical, C[C]=O + [O]C=CC(C=O)C1CCC1; 308
- C-C: CC(=O)OC=C[CH]C=O + [CH]1CCC1; 289
- C-C: CC(=O)OC=C[CH]C1CCC1 + formyl radical, [CH]=O; 278

### CC(=O)OC=CCC=O

- C-H: CC(=O)O[C]=CCC=O + hydrogen atom, [H]; 474
- C-H: CC(=O)OC=[C]CC=O + hydrogen atom, [H]; 470
- C-O: CC([O])=O + [CH]=CCC=O; 421
- C-H: [CH2]C(=O)OC=CCC=O + hydrogen atom, [H]; 413
- C-C: [CH]=COC(C)=O + [CH2]C=O; 403
- C-C: methyl radical, [CH3] + O=[C]OC=CCC=O; 396
- C-H: CC(=O)OC=CC[C]=O + hydrogen atom, [H]; 374
- C-H: CC(=O)OC=C[CH]C=O + hydrogen atom, [H]; 329
- C-O: acetyl radical, C[C]=O + [O]C=CCC=O; 307
- C-C: [CH2]C=COC(C)=O + formyl radical, [CH]=O; 283

### CC(C)(C)C(C=O)C=Cc1ccc(N)cc1

- C-C: [CH]=CC(C=O)C(C)(C)C + Nc1cc[c]cc1; 494
- C-H: CC(C)(C)C(C=O)C=Cc1c[c]c(N)cc1 + hydrogen atom, [H]; 473
- C-H: CC(C)(C)C(C=O)C=Cc1[c]cc(N)cc1 + hydrogen atom, [H]; 470
- C-H: CC(C)(C)C([C]=Cc1ccc(N)cc1)C=O + hydrogen atom, [H]; 451
- C-N: CC(C)(C)C(C=O)C=Cc1cc[c]cc1 + amino radical, [NH2]; 438
- C-H: CC(C)(C)C(C=O)C=[C]c1ccc(N)cc1 + hydrogen atom, [H]; 432
- C-H: [CH2]C(C)(C)C(C=O)C=Cc1ccc(N)cc1 + hydrogen atom, [H]; 424
- C-C: CC(C)(C)[CH]C=O + [CH]=Cc1ccc(N)cc1; 379
- N-H: CC(C)(C)C(C=O)C=Cc1ccc([NH])cc1 + hydrogen atom, [H]; 372
- C-H: CC(C)(C)C([C]=O)C=Cc1ccc(N)cc1 + hydrogen atom, [H]; 367
- C-C: methyl radical, [CH3] + C[C](C)C(C=O)C=Cc1ccc(N)cc1; 360
- C-H: CC(C)(C)[C](C=O)C=Cc1ccc(N)cc1 + hydrogen atom, [H]; 319
- C-C: CC(C)(C)[CH]C=Cc1ccc(N)cc1 + formyl radical, [CH]=O; 259
- C-C: tert-butyl radical, C[C](C)C + Nc1ccc(C=C[CH]C=O)cc1; 246

### CC(C)(C)C=CC(C=O)CO

- C-H: CC(C)(C)C=[C]C(C=O)CO + hydrogen atom, [H]; 454
- C-H: CC(C)(C)[C]=CC(C=O)CO + hydrogen atom, [H]; 452
- O-H: CC(C)(C)C=CC(C=O)C[O] + hydrogen atom, [H]; 452
- C-H: [CH2]C(C)(C)C=CC(C=O)CO + hydrogen atom, [H]; 429
- C-C: tert-butyl radical, C[C](C)C + [CH]=CC(C=O)CO; 412
- C-H: CC(C)(C)C=CC([CH]O)C=O + hydrogen atom, [H]; 409
- C-O: [CH2]C(C=O)C=CC(C)(C)C + hydroxyl radical, [OH]; 403
- C-C: [CH]=CC(C)(C)C + O=C[CH]CO; 387
- C-H: CC(C)(C)C=CC([C]=O)CO + hydrogen atom, [H]; 379
- C-H: CC(C)(C)C=C[C](C=O)CO + hydrogen atom, [H]; 328
- C-C: methyl radical, [CH3] + C[C](C)C=CC(C=O)CO; 305
- C-C: CC(C)(C)C=C[CH]CO + formyl radical, [CH]=O; 300
- C-C: CC(C)(C)C=C[CH]C=O + [CH2]O; 280

### CC(C)(C)C=CC(C=O)Oc1ccccc1

- C-H: CC(C)(C)C=CC(C=O)Oc1cc[c]cc1 + hydrogen atom, [H]; 476
- C-H: CC(C)(C)C=CC(C=O)Oc1[c]cccc1 + hydrogen atom, [H]; 473
- C-H: CC(C)(C)C=CC(C=O)Oc1c[c]ccc1 + hydrogen atom, [H]; 471
- C-H: CC(C)(C)C=[C]C(C=O)Oc1ccccc1 + hydrogen atom, [H]; 462
- C-H: CC(C)(C)[C]=CC(C=O)Oc1ccccc1 + hydrogen atom, [H]; 455
- C-H: [CH2]C(C)(C)C=CC(C=O)Oc1ccccc1 + hydrogen atom, [H]; 430
- C-O: CC(C)(C)C=CC([O])C=O + phenyl radical, [c]1ccccc1; 428
- C-C: tert-butyl radical, C[C](C)C + [CH]=CC(C=O)Oc1ccccc1; 418
- C-H: CC(C)(C)C=CC([C]=O)Oc1ccccc1 + hydrogen atom, [H]; 377
- C-C: [CH]=CC(C)(C)C + O=C[CH]Oc1ccccc1; 364
- C-H: CC(C)(C)C=C[C](C=O)Oc1ccccc1 + hydrogen atom, [H]; 318
- C-C: methyl radical, [CH3] + C[C](C)C=CC(C=O)Oc1ccccc1; 306
- C-C: CC(C)(C)C=C[CH]Oc1ccccc1 + formyl radical, [CH]=O; 275
- C-O: CC(C)(C)C=C[CH]C=O + phenoxy radical, [O]c1ccccc1; 189

### CC(C)C=CC(Br)C=O

- C-H: CC(C)[C]=CC(Br)C=O + hydrogen atom, [H]; 455
- C-H: CC(C)C=[C]C(Br)C=O + hydrogen atom, [H]; 450
- C-H: [CH2]C(C)C=CC(Br)C=O + hydrogen atom, [H]; 427
- C-C: isopropyl radical, C[CH]C + [CH]=CC(Br)C=O; 422
- C-C: [CH]=CC(C)C + O=C[CH]Br; 389
- C-H: CC(C)C=CC(Br)[C]=O + hydrogen atom, [H]; 382
- C-H: C[C](C)C=CC(Br)C=O + hydrogen atom, [H]; 340
- C-H: CC(C)C=C[C](Br)C=O + hydrogen atom, [H]; 325
- C-C: methyl radical, [CH3] + C[CH]C=CC(Br)C=O; 307
- C-C: CC(C)C=C[CH]Br + formyl radical, [CH]=O; 283
- C-Br: CC(C)C=C[CH]C=O + bromine atom, [Br]; 205